## Reaction enthalpies from bond strengths (computed, isolated molecules, 298.15 K, bond dissociation enthalpies in kJ/mol, from a machine-learned potential, ±1.9 kJ/mol)

CC(CO)S(C)=O + Cl -> CC(Cl)S(C)=O + CO; broken C-C in CC(CO)S(C)=O 364.8, Cl-H in Cl 431.1; formed C-Cl in CC(Cl)S(C)=O 343.0, C-H in CO 401.6; ΔH 795.9 - 744.6 = 51.3 kJ/mol

C#CC=CC=C + OO -> C#CC=CC(=C)O + O; broken C-H in C#CC=CC=C 407.6, O-O in OO 209.5; formed C-O in C#CC=CC(=C)O 407.7, H-O in O 496.4; ΔH 617.1 - 904.1 = -287.0 kJ/mol